Proton affinities of CCc1ccncc1C (calculated, isolated molecules, 298.15 K, machine-learned potential, ±0.02 eV):

| ion formed | atom | proton affinity (eV) |
| --- | --- | --- |
| CCc1cc[nH+]cc1C | N | 9.995 |